Geometry and vibrations of NCc1n[nH]nc1NN, C3H8N6, calculated (gas phase, Å, at the energy minimum)

Vibrational wavenumbers, cm⁻¹: 86, 132, 156, 207, 229, 281, 316, 350, 378, 443, 538, 643, 690, 725, 755, 869, 889, 971, 990, 1002, 1060, 1161, 1181, 1182, 1228, 1273, 1302, 1349, 1400, 1418, 1476, 1489, 1511, 1586, 1603, 1659, 1701, 3031, 3075, 3451, 3503, 3550, 3566, 3591, 3704
Zero-point energy: 369.0 kJ/mol
Entropy at 298.15 K (vibrations below 60 cm^-1 counted as 60): 382.3 J/(mol K)
Rotational constants (GHz): 2.033, 1.699, 0.973

17
NCc1n[nH]nc1NN
N -0.8824 0.3483 -2.0502
C -1.6321 0.5219 -0.8000
C -0.9007 -0.1492 0.3073
N -1.4678 -0.9800 1.1773
N -0.4734 -1.3321 1.9696
N 0.7261 -0.8116 1.6876
C 0.4708 -0.0492 0.6304
N 1.4187 0.7347 0.0005
N 2.7789 0.4515 0.2774
H -1.2932 0.9090 -2.7842
H -0.9363 -0.6164 -2.3513
H -1.6863 1.5939 -0.6031
H -2.6538 0.1368 -0.8274
H -0.6039 -1.9636 2.7362
H 1.2444 0.7943 -0.9920
H 3.0184 0.9485 1.1252
H 2.8725 -0.5365 0.4966